Calculated electron affinities of radicals (gas phase, 298.15 K, ±0.5 kcal/mol)

radical	anion	electron affinity (kcal/mol)
[CH2]S(=O)(=O)C1CN(F)CCO1	[CH2-]S(=O)(=O)C1CN(F)CCO1	58.0
CS(=O)(=O)[C]1CN(F)CCO1	CS(=O)(=O)[C-]1CN(F)CCO1	46.3
[CH2]S(=O)(=O)C1CN(O)CCO1	[CH2-]S(=O)(=O)C1CN(O)CCO1	60.9
CS(=O)(=O)[C]1CN(O)CCO1	CS(=O)(=O)[C-]1CN(O)CCO1	43.6
CS(=O)(=O)C1CN([O])CCO1	CS(=O)(=O)C1CN([O-])CCO1	30.1
[CH2]S(=O)(=O)C1CN(S(C)(=O)=O)CCO1	[CH2-]S(=O)(=O)C1CN(S(C)(=O)=O)CCO1	58.9
[CH2]S(=O)(=O)N1CCOC(S(C)(=O)=O)C1	[CH2-]S(=O)(=O)N1CCOC(S(C)(=O)=O)C1	59.7
[CH2]S(=O)(=O)C1CN([N+](=O)[O-])CCO1	[CH2-]S(=O)(=O)C1CN([N+](=O)[O-])CCO1	63.6
CS(=O)(=O)[C]1CN([N+](=O)[O-])CCO1	CS(=O)(=O)[C-]1CN([N+](=O)[O-])CCO1	54.5
[CH2]S(=O)(=O)C1CNCCO1	[CH2-]S(=O)(=O)C1CNCCO1	53.5
CS(=O)(=O)[C]1CNCCO1	CS(=O)(=O)[C-]1CNCCO1	40.1
CS(=O)(=O)C1C[N]CCO1	CS(=O)(=O)C1C[N-]CCO1	36.1
[CH2]S(=O)(=O)N1CCOC(Br)C1	[CH2-]S(=O)(=O)N1CCOC(Br)C1	59.6
[CH2]S(=O)(=O)N1CCOC(C(=O)O)C1	[CH2-]S(=O)(=O)N1CCOC(C(=O)O)C1	61.0
CS(=O)(=O)N1CCOC(C([O])=O)C1	CS(=O)(=O)N1CCOC(C(=O)[O-])C1	90.6
[CH2]S(=O)(=O)N1CCOC(C(F)(F)F)C1	[CH2-]S(=O)(=O)N1CCOC(C(F)(F)F)C1	59.4